# Bonds broken and formed (calculated, isolated molecules, 298.15 K, bond dissociation enthalpies in kJ/mol, ±2 kJ/mol)

CC(CS(C)(=O)=O)OC(=O)CCN + F → NF + CCC(=O)OC(C)CS(C)(=O)=O
Broken: N-C in CC(CS(C)(=O)=O)OC(=O)CCN 363.1, F-H in F 570.3
Formed: N-F in NF 291.8, C-H in CCC(=O)OC(C)CS(C)(=O)=O 426.5
ΔH = 933.4 - 718.3 = 215.1 kJ/mol

NNC1C(Cl)CSC1Br + Cl → NNC1C(Cl)CSC1(Cl)Br + [H][H]
Broken: C-H in NNC1C(Cl)CSC1Br 383.8, Cl-H in Cl 431.1
Formed: C-Cl in NNC1C(Cl)CSC1(Cl)Br 288.8, H-H in [H][H] 435.4
ΔH = 814.9 - 724.2 = 90.7 kJ/mol